A distorted molecule, computed positions (Å) and forces (eV/Å, ±0.009). Atoms in the order of the SMILES, hydrogens last

# C[Si](C)(C)CBC=O

Energy above the relaxed shape: 0.967 eV

atom x y z Fx Fy Fz
C1 -1.703 -0.093 -0.200 -0.835 -0.604 -4.501
Si2 0.020 -0.669 -0.282 0.612 -0.280 -0.687
C3 0.188 -2.398 0.343 1.935 -0.714 -2.175
C4 0.604 -0.608 -2.066 3.006 5.204 2.587
C5 1.134 0.465 0.786 -1.197 -0.780 0.899
B6 0.655 1.843 0.549 -0.928 1.764 0.258
C7 -0.264 2.542 1.703 0.591 -0.020 -1.772
O8 -1.342 2.138 2.071 -0.568 -0.516 0.423
H9 -2.416 -0.750 -0.829 1.221 0.654 0.868
H10 -2.099 -0.061 0.722 -1.331 0.330 3.372
H11 -1.818 0.888 -0.690 0.154 -0.117 0.379
H12 -0.128 -2.480 1.312 -1.201 -0.294 2.525
H13 1.250 -2.760 0.386 -0.714 0.516 -0.278
H14 -0.334 -3.120 -0.300 -0.068 0.257 0.239
H15 1.680 -0.850 -2.107 -0.306 -0.040 0.035
H16 0.573 0.526 -2.438 -0.050 -2.244 0.763
H17 0.142 -1.144 -2.750 -2.444 -2.670 -2.998
H18 0.998 0.170 1.843 0.270 -0.133 -0.542
H19 2.099 0.321 0.414 1.637 -0.586 -0.484
H20 0.883 2.509 -0.454 -0.111 -0.383 0.530
H21 0.072 3.514 2.055 0.328 0.653 0.559